A distorted molecule: calculated forces (eV/Å, ±0.009) and positions (Å); atoms in the order of the SMILES, hydrogens last

N#C[C@@](N)(CCF)C(F)F:

Energy above the relaxed shape: 0.840 eV

atom Fx Fy Fz x y z
N1 3.922 -3.936 -0.106 2.255 -1.516 0.268
C2 -3.990 4.458 0.391 1.450 -0.745 0.281
C3 -0.804 -2.276 -2.791 0.407 0.332 0.218
N4 -0.420 0.986 0.234 0.556 1.204 -0.899
C5 -1.686 -1.723 4.023 -0.949 -0.350 -0.009
C6 -1.687 1.629 -1.432 -1.095 -1.478 -0.986
F7 0.788 0.199 -1.037 -0.991 -0.892 -2.249
C8 0.721 2.808 1.156 0.377 1.134 1.435
F9 -0.287 -0.933 0.920 0.297 0.408 2.531
F10 -0.084 -0.132 -0.100 1.580 1.808 1.515
H11 1.697 0.966 0.393 1.422 1.646 -0.943
H12 -0.642 -1.010 -0.762 0.442 0.805 -1.793
H13 0.141 0.221 -0.527 -1.733 0.395 -0.101
H14 0.570 0.665 -1.538 -1.236 -0.841 1.018
H15 0.919 -1.155 0.180 -0.336 -2.195 -0.896
H16 0.747 0.035 1.404 -2.114 -1.910 -1.124
H17 0.096 -0.800 -0.404 -0.381 1.944 1.471